# Calculated vibrations (isolated molecules, harmonic)

## N#Cc1sccc1OCS, C6H5NOS2

Harmonic vibrations (cm^-1): 32, 81, 117, 143, 210, 234, 285, 324, 439, 468, 481, 514, 521, 652, 659, 712, 722, 734, 825, 866, 878, 955, 1066, 1101, 1136, 1183, 1266, 1312, 1351, 1436, 1465, 1493, 1593, 2272, 2713, 3070, 3168, 3240, 3259
Zero-point energy: 61.4 kcal/mol
Entropy at 298.15 K (vibrations below 60 cm^-1 counted as 60): 414.7 J/(mol K)
Rotational constants (GHz): 1.580, 0.664, 0.499

## CC(=O)C/C(O)=C/c1ccc([N+](=O)[O-])cc1, C11H11NO4

Harmonic vibrations (cm^-1): 24, 28, 50, 59, 78, 98, 158, 169, 206, 248, 270, 335, 342, 354, 416, 419, 487, 494, 528, 545, 574, 638, 664, 690, 708, 728, 767, 806, 830, 842, 854, 873, 883, 911, 941, 984, 1004, 1004, 1034, 1052, 1128, 1135, 1182, 1195, 1207, 1229, 1237, 1336, 1344, 1349, 1383, 1402, 1411, 1426, 1452, 1462, 1470, 1483, 1535, 1576, 1644, 1646, 1730, 1758, 3018, 3043, 3113, 3128, 3170, 3180, 3185, 3230, 3234, 3252, 3589
Zero-point energy: 130.0 kcal/mol
Entropy at 298.15 K (vibrations below 60 cm^-1 counted as 60): 515.9 J/(mol K)
Rotational constants (GHz): 1.931, 0.180, 0.169

## COC(=O)c1nnncc1CS[C@@H]1NCNC[C@@]1(O)CCO, C12H19N5O4S

Harmonic vibrations (cm^-1): 14, 28, 30, 44, 58, 75, 99, 110, 138, 152, 164, 177, 190, 220, 242, 254, 278, 289, 308, 315, 330, 335, 370, 374, 396, 419, 427, 466, 471, 486, 521, 537, 583, 615, 644, 707, 716, 740, 754, 758, 803, 819, 824, 839, 870, 880, 898, 913, 928, 944, 960, 965, 992, 1018, 1022, 1051, 1082, 1092, 1115, 1129, 1148, 1154, 1159, 1166, 1185, 1185, 1191, 1226, 1236, 1243, 1247, 1267, 1272, 1283, 1321, 1336, 1343, 1353, 1369, 1384, 1402, 1408, 1416, 1432, 1456, 1465, 1480, 1481, 1489, 1497, 1504, 1506, 1513, 1522, 1540, 1584, 1593, 1784, 2959, 3004, 3006, 3009, 3038, 3069, 3076, 3082, 3084, 3104, 3115, 3148, 3154, 3189, 3193, 3460, 3526, 3531, 3815
Zero-point energy: 208.3 kcal/mol
Entropy at 298.15 K (vibrations below 60 cm^-1 counted as 60): 633.2 J/(mol K)
Rotational constants (GHz): 0.415, 0.181, 0.161

## COC(=O)c1nnncc1CS[C@@H]1NCNC[C@]1(O)CCO, C12H19N5O4S

Harmonic vibrations (cm^-1): 17, 36, 45, 64, 95, 99, 110, 126, 143, 151, 161, 177, 206, 216, 237, 260, 274, 279, 297, 323, 331, 353, 368, 378, 391, 400, 410, 452, 464, 476, 536, 551, 570, 615, 655, 699, 707, 730, 758, 763, 806, 825, 835, 850, 866, 875, 880, 900, 953, 957, 967, 977, 990, 1004, 1018, 1044, 1075, 1095, 1108, 1124, 1131, 1139, 1164, 1185, 1187, 1201, 1216, 1224, 1242, 1244, 1266, 1274, 1302, 1312, 1325, 1326, 1348, 1361, 1366, 1379, 1392, 1405, 1414, 1417, 1451, 1457, 1477, 1481, 1490, 1497, 1502, 1505, 1510, 1518, 1541, 1581, 1596, 1776, 2959, 2989, 2996, 3039, 3044, 3069, 3076, 3089, 3090, 3106, 3116, 3154, 3154, 3191, 3194, 3448, 3486, 3559, 3777
Zero-point energy: 208.4 kcal/mol
Entropy at 298.15 K (vibrations below 60 cm^-1 counted as 60): 624.2 J/(mol K)
Rotational constants (GHz): 0.433, 0.193, 0.163

## C1C[C@@H]2C[C@@H]3C[C@@H](NCc4nnns4)CC[C@H]3N[C@H]2C1, C14H23N5S

Harmonic vibrations (cm^-1): 14, 23, 43, 59, 78, 92, 122, 172, 193, 211, 242, 246, 262, 327, 334, 350, 356, 364, 421, 439, 494, 506, 524, 550, 560, 601, 627, 635, 659, 690, 706, 745, 760, 775, 801, 819, 846, 865, 878, 906, 915, 930, 935, 956, 971, 978, 997, 1019, 1038, 1040, 1056, 1065, 1088, 1098, 1108, 1120, 1135, 1147, 1158, 1163, 1174, 1176, 1204, 1211, 1224, 1227, 1236, 1263, 1264, 1270, 1275, 1287, 1297, 1311, 1320, 1327, 1329, 1338, 1342, 1350, 1362, 1374, 1384, 1385, 1390, 1398, 1406, 1409, 1418, 1481, 1482, 1488, 1491, 1494, 1496, 1502, 1502, 1505, 1514, 1522, 2954, 2970, 2974, 2986, 2997, 3006, 3007, 3021, 3028, 3031, 3036, 3039, 3051, 3062, 3067, 3070, 3085, 3091, 3092, 3106, 3119, 3468, 3496
Zero-point energy: 235.0 kcal/mol
Entropy at 298.15 K (vibrations below 60 cm^-1 counted as 60): 565.0 J/(mol K)
Rotational constants (GHz): 0.532, 0.155, 0.138

## C1C[C@@H]2C[C@@H]3C[C@H](NCc4nnns4)CC[C@@H]3N[C@@H]2C1, C14H23N5S

Harmonic vibrations (cm^-1): 18, 29, 32, 51, 88, 93, 141, 161, 192, 212, 213, 254, 270, 290, 338, 362, 376, 402, 444, 460, 500, 537, 548, 562, 578, 596, 609, 616, 650, 659, 696, 742, 763, 787, 797, 824, 839, 874, 878, 907, 926, 931, 940, 953, 970, 988, 1021, 1029, 1037, 1038, 1050, 1058, 1077, 1086, 1102, 1113, 1136, 1141, 1150, 1159, 1178, 1190, 1200, 1206, 1226, 1228, 1245, 1252, 1266, 1268, 1285, 1287, 1312, 1315, 1329, 1333, 1336, 1343, 1348, 1352, 1361, 1372, 1375, 1379, 1387, 1388, 1403, 1407, 1415, 1471, 1485, 1487, 1491, 1494, 1497, 1498, 1502, 1507, 1514, 1515, 2912, 2933, 2957, 3010, 3012, 3022, 3028, 3033, 3035, 3037, 3038, 3039, 3042, 3068, 3076, 3078, 3084, 3087, 3096, 3098, 3107, 3500, 3509
Zero-point energy: 235.2 kcal/mol
Entropy at 298.15 K (vibrations below 60 cm^-1 counted as 60): 562.3 J/(mol K)
Rotational constants (GHz): 0.974, 0.108, 0.105